**Reaction thermochemistry (calculated, gas phase, 298.15 K, ±0.4 to 1.3 kcal/mol)**

reaction	type	reaction enthalpy (kcal/mol)	Gibbs energy of reaction (kcal/mol)
OBCCl + chlorine, ClCl = OBC(Cl)Cl + hydrogen chloride, Cl	chlorination of a saturated carbon	-24.5	-24.2
CN(C)c1cccc([Si](C)(C)CC(=O)OC2COCCCN2)c1 + nitric acid, O[N+](=O)[O-] = CN(C)c1cccc([Si](C)(C)CC(=O)OC2COCCCN2)c1[N+](=O)[O-] + water, O	nitration of the aromatic ring with nitric acid	-26.3	-24.1
N#CCC(=O)C[N+](=O)[O-] + 3 hydrogen, [H][H] = N#CCC(=O)CN + 2 water, O	reduction of the nitro group with hydrogen	-109.9	-107.1
COP(=O)(OC)OC1CC(N)CO1 + chlorine, ClCl = COP(=O)(OCCl)OC1CC(N)CO1 + hydrogen chloride, Cl	chlorination of a saturated carbon	-27.4	-26.4
CCN1CCN([N+](=O)[O-])CC1 + methane, C = ethane, CC + CN1CCN([N+](=O)[O-])CC1	exchange of groups with methane	3.5	2.8